## Calculated electron affinities of radicals (gas phase, 298.15 K, ±0.6 kcal/mol)

| radical | anion | electron affinity (kcal/mol) |
| --- | --- | --- |
| O=C(OCc1ccccc1)[C](O)CO | O=C(OCc1ccccc1)[C-](O)CO | 38.7 |
| [CH2]C(=O)Nc1cnccc1[N+](=O)[O-] | [CH2-]C(=O)Nc1cnccc1[N+](=O)[O-] | 59.6 |
| [O]C(CO)C(=O)OCc1ccccc1 | O=C(OCc1ccccc1)C([O-])CO | 66.8 |
| [O]CC(O)C(=O)OCc1ccccc1 | O=C(OCc1ccccc1)C(O)C[O-] | 66.8 |
| CC(=O)[N]c1cnccc1[N+](=O)[O-] | CC(=O)[N-]c1cnccc1[N+](=O)[O-] | 78.5 |